**Calculated tautomeric equilibria (gas phase, 298.15 K, machine-learned potential, ±0.6 kcal/mol)**

tautomer A	tautomer B	ΔH (A to B) (kcal/mol)	ΔG (A to B) (kcal/mol)
CCC(=O)c1cccc(C2CC2)c1	CC=C(O)c1cccc(C2CC2)c1	11.6	11.1